Computed bonds broken and formed (isolated molecules, 298.15 K, bond dissociation enthalpies in kJ/mol, ±2 kJ/mol)

O=C(COC(F)(F)F)CC(O)CCl + Br -> OC(CCl)CBr + O=CCOC(F)(F)F
Broken: C-C in O=C(COC(F)(F)F)CC(O)CCl 364, Br-H in Br 365
Formed: C-Br in OC(CCl)CBr 299, C-H in O=CCOC(F)(F)F 379
ΔH = 729 - 678 = 51 kJ/mol

CC(=O)OCC=CC(=O)CCc1ccccc1 + [H][H] -> CC(=O)O + CC=CC(=O)CCc1ccccc1
Broken: O-C in CC(=O)OCC=CC(=O)CCc1ccccc1 300, H-H in [H][H] 435
Formed: O-H in CC(=O)O 457, C-H in CC=CC(=O)CCc1ccccc1 356
ΔH = 735 - 813 = -78 kJ/mol

C=C(C)CC(=O)Br + BrBr -> O=C(Br)CBr + C=C(C)Br
Broken: C-C in C=C(C)CC(=O)Br 394, Br-Br in BrBr 192
Formed: C-Br in O=C(Br)CBr 255, C-Br in C=C(C)Br 331
ΔH = 586 - 586 = 0 kJ/mol